**Bond strengths (computed, gas phase, 298.15 K, some bonds left out, from a machine-learned potential, ±2 kJ/mol)**

CNC(C(=O)O)c1ccc(N)cc1

bond: radicals formed, bond dissociation enthalpy (kJ/mol)
C-N: C[NH] + Nc1ccc([CH]C(=O)O)cc1, 279
C-C: CN[CH]c1ccc(N)cc1 + O=[C]O, 310
C-H: CN[C](C(=O)O)c1ccc(N)cc1 + [H], 316
C-C: CN[CH]C(=O)O + Nc1cc[c]cc1, 345
C-N: [CH3] + [NH]C(C(=O)O)c1ccc(N)cc1, 348
N-H: CNC(C(=O)O)c1ccc([NH])cc1 + [H], 381
C-H: [CH2]NC(C(=O)O)c1ccc(N)cc1 + [H], 391
N-H: C[N]C(C(=O)O)c1ccc(N)cc1 + [H], 410
C-N: CNC(C(=O)O)c1cc[c]cc1 + [NH2], 439
C-O: CNC([C]=O)c1ccc(N)cc1 + [OH], 457
C-H: CNC(C(=O)O)c1[c]cc(N)cc1 + [H], 472
C-H: CNC(C(=O)O)c1c[c]c(N)cc1 + [H], 475

BCOC

C-O: B[CH2] + C[O], 313
C-H: B[CH]OC + [H], 322
C-H: BCO[CH2] + [H], 402
C-B: [BH2] + [CH2]OC, 410
B-H: [BH]COC + [H], 440

CC(C)CC=CC(=O)CCl

C-C: C[CH]C + [CH2]C=CC(=O)CCl, 295
C-Cl: [CH2]C(=O)C=CCC(C)C + [Cl], 319
C-C: CC(C)CC=C[C]=O + [CH2]Cl, 330
C-H: CC(C)[CH]C=CC(=O)CCl + [H], 344
C-C: [CH3] + C[CH]CC=CC(=O)CCl, 372
C-H: CC(C)CC=CC(=O)[CH]Cl + [H], 374
C-C: [CH]=CCC(C)C + O=[C]CCl, 406
C-H: C[C](C)CC=CC(=O)CCl + [H], 406
C-H: [CH2]C(C)CC=CC(=O)CCl + [H], 427
C-C: [CH2]C(C)C + [CH]=CC(=O)CCl, 430
C-H: CC(C)C[C]=CC(=O)CCl + [H], 452
C-H: CC(C)CC=[C]C(=O)CCl + [H], 454

CC(=O)C1CCCC(C(C)C)O1

C-C: C[C]=O + CC(C)C1CCC[CH]O1, 338
C-C: [CH3] + CC(C)C1CCCC([C]=O)O1, 359
C-C: CC(=O)C1CCC[CH]O1 + C[CH]C, 363
C-C: C[CH]C1CCCC(C(C)=O)O1 + [CH3], 372
C-H: CC(=O)C1CCC[C](C(C)C)O1 + [H], 400
C-H: [CH2]C(=O)C1CCCC(C(C)C)O1 + [H], 400
C-H: C[C](C)C1CCCC(C(C)=O)O1 + [H], 408
C-H: CC(=O)C1C[CH]CC(C(C)C)O1 + [H], 414
C-H: CC(=O)C1CC[CH]C(C(C)C)O1 + [H], 419
C-H: CC(=O)C1[CH]CCC(C(C)C)O1 + [H], 420
C-H: [CH2]C(C)C1CCCC(C(C)=O)O1 + [H], 426